# Enthalpies of homolysis (computed, gas phase, 298.15 K, some bonds left out, machine-learned potential, ±3 kJ/mol)

## CS(=O)(=O)C(O)NC(=O)c1ccccc1

| bond | radicals formed | enthalpy of homolysis (kJ/mol) |
| --- | --- | --- |
| C-S | C[S](=O)=O + O=C(N[CH]O)c1ccccc1 | 259.7 |
| C-H | CS(=O)(=O)[C](O)NC(=O)c1ccccc1 + hydrogen atom, [H] | 371.2 |
| C-O | CS(=O)(=O)[CH]NC(=O)c1ccccc1 + hydroxyl radical, [OH] | 372.8 |
| C-N | CS(=O)(=O)[CH]O + [NH]C(=O)c1ccccc1 | 381.7 |
| C-N | CS(=O)(=O)C([NH])O + O=[C]c1ccccc1 | 398.7 |
| C-C | CS(=O)(=O)C(O)N[C]=O + phenyl radical, [c]1ccccc1 | 433.1 |
| C-H | [CH2]S(=O)(=O)C(O)NC(=O)c1ccccc1 + hydrogen atom, [H] | 436.3 |
| C-H | CS(=O)(=O)C(O)NC(=O)c1[c]cccc1 + hydrogen atom, [H] | 465.4 |
| C-H | CS(=O)(=O)C(O)NC(=O)c1cc[c]cc1 + hydrogen atom, [H] | 472.7 |
| C-H | CS(=O)(=O)C(O)NC(=O)c1c[c]ccc1 + hydrogen atom, [H] | 473.0 |

## CS(=O)(=O)C(S)NC(=O)c1ccccc1

| bond | radicals formed | enthalpy of homolysis (kJ/mol) |
| --- | --- | --- |
| C-S | C[S](=O)=O + O=C(N[CH]S)c1ccccc1 | 259.1 |
| C-S | CS(=O)(=O)[CH]NC(=O)c1ccccc1 + sulfanyl radical, [SH] | 275.0 |
| C-S | methyl radical, [CH3] + O=C(NC(S)[S](=O)=O)c1ccccc1 | 300.8 |
| C-N | CS(=O)(=O)[CH]S + [NH]C(=O)c1ccccc1 | 360.4 |
| C-H | CS(=O)(=O)[C](S)NC(=O)c1ccccc1 + hydrogen atom, [H] | 368.4 |
| S-H | CS(=O)(=O)C([S])NC(=O)c1ccccc1 + hydrogen atom, [H] | 373.0 |
| C-N | CS(=O)(=O)C([NH])S + O=[C]c1ccccc1 | 404.3 |
| C-C | CS(=O)(=O)C(S)N[C]=O + phenyl radical, [c]1ccccc1 | 433.4 |
| C-H | [CH2]S(=O)(=O)C(S)NC(=O)c1ccccc1 + hydrogen atom, [H] | 437.0 |
| N-H | CS(=O)(=O)C(S)[N]C(=O)c1ccccc1 + hydrogen atom, [H] | 445.4 |
| C-H | CS(=O)(=O)C(S)NC(=O)c1[c]cccc1 + hydrogen atom, [H] | 467.0 |
| C-H | CS(=O)(=O)C(S)NC(=O)c1c[c]ccc1 + hydrogen atom, [H] | 473.2 |
| C-H | CS(=O)(=O)C(S)NC(=O)c1cc[c]cc1 + hydrogen atom, [H] | 473.2 |